Imine formation with methylamine with CN by substituent, calculated (gas phase, 298.15 K, machine-learned potential, ±0.5 kcal/mol)

substituent	molecule	product	reaction enthalpy (kcal/mol)
nitro	O=C(CS)C[N+](=O)[O-]	CN=C(CS)C[N+](=O)[O-] + O	-3.6
trifluoromethyl	O=C(CS)CC(F)(F)F	CN=C(CS)CC(F)(F)F + O	-2.7
bromo	O=C(CS)CBr	CN=C(CS)CBr + O	-2.5
chloro	O=C(CS)CCl	CN=C(CS)CCl + O	-2.4
methylsulfonyl	CS(=O)(=O)CC(=O)CS	CN=C(CS)CS(C)(=O)=O + O	-2.3
carboxy	O=C(O)CC(=O)CS	CN=C(CS)CC(=O)O + O	-2.2
cyano	N#CCC(=O)CS	CN=C(CS)CC#N + O	-1.9
hydroxy	O=C(CO)CS	CN=C(CO)CS + O	-1.8
acetoxy	CC(=O)OCC(=O)CS	CN=C(CS)COC(C)=O + O	-1.8
vinyl	C=CCC(=O)CS	C=CCC(CS)=NC + O	-1.7
fluoro	O=C(CF)CS	CN=C(CF)CS + O	-1.6
methoxycarbonyl	COC(=O)CC(=O)CS	CN=C(CS)CC(=O)OC + O	-1.4
ethynyl	C#CCC(=O)CS	C#CCC(CS)=NC + O	-1.4
dimethylamino	CN(C)CC(=O)CS	CN=C(CS)CN(C)C + O	-1.3
H	CC(=O)CS	CN=C(C)CS + O	-1.3
carbamoyl	NC(=O)CC(=O)CS	CN=C(CS)CC(N)=O + O	-1.3
mercapto	O=C(CS)CS	CN=C(CS)CS + O	-1.2
hydroxymethyl	O=C(CS)CCO	CN=C(CS)CCO + O	-1.1
methoxy	COCC(=O)CS	CN=C(CS)COC + O	-1.1
phenyl	O=C(CS)Cc1ccccc1	CN=C(CS)Cc1ccccc1 + O	-1.0
methylthio	CSCC(=O)CS	CN=C(CS)CSC + O	-0.8
acetamido	CC(=O)NCC(=O)CS	CN=C(CS)CNC(C)=O + O	-0.7
benzyl	O=C(CS)CCc1ccccc1	CN=C(CS)CCc1ccccc1 + O	-0.6
amino	NCC(=O)CS	CN=C(CN)CS + O	-0.2
cyclopropyl	O=C(CS)CC1CC1	CN=C(CS)CC1CC1 + O	-0.2
methyl	CCC(=O)CS	CCC(CS)=NC + O	0.0
ethyl	CCCC(=O)CS	CCCC(CS)=NC + O	0.0
tert-butyl	CC(C)(C)CC(=O)CS	CN=C(CS)CC(C)(C)C + O	0.6
aminomethyl	NCCC(=O)CS	CN=C(CS)CCN + O	0.7
isopropyl	CC(C)CC(=O)CS	CN=C(CS)CC(C)C + O	0.9